**Calculated bonds broken and formed (isolated molecules, 298.15 K, bond dissociation enthalpies in kcal/mol, ±0.5 kcal/mol)**

O=Cc1nc(Cl)cs1 + C (methane) → CC(=O)c1nc(Cl)cs1 + [H][H] (hydrogen); broken C-H in O=Cc1nc(Cl)cs1 93.1, C-H in C (methane) 104.7; formed C-C in CC(=O)c1nc(Cl)cs1 89.5, H-H in [H][H] (hydrogen) 104.1; ΔH 197.8 - 193.6 = 4.2 kcal/mol

O=[N+]([O-])c1csc([N+](=O)[O-])n1 + C (methane) → Cc1nc([N+](=O)[O-])cs1 + O=[NH+][O-]; broken C-N in O=[N+]([O-])c1csc([N+](=O)[O-])n1 64.0, C-H in C (methane) 104.7; formed C-C in Cc1nc([N+](=O)[O-])cs1 106.6, N-H in O=[NH+][O-] 70.4; ΔH 168.7 - 177.0 = -8.3 kcal/mol